# Electron affinities of radicals (calculated, isolated molecules, 298.15 K, ±2 kJ/mol)

| radical | anion | electron affinity (kJ/mol) |
| --- | --- | --- |
| [CH2]C(=O)OCNC(=O)C(C#N)CC | [CH2-]C(=O)OCNC(=O)C(C#N)CC | 229.5 |
| CC[C](C#N)C(=O)NCOC(C)=O | CC[C-](C#N)C(=O)NCOC(C)=O | 256.9 |
| C=CC(OC(=O)[CH]C(F)(F)F)c1ccc(Cl)cc1 | C=CC(OC(=O)[CH-]C(F)(F)F)c1ccc(Cl)cc1 | 289.7 |
| CCC(C#N)C(=O)[N]COC(C)=O | CCC(C#N)C(=O)[N-]COC(C)=O | 351.8 |